## Geometry and vibrations of CO[C@@H]1CC[C@H]2CCC[C@@]2(S(=O)(=O)c2cccc3ncsc23)C1, C17H21NO3S2, calculated (gas phase, Å, at the energy minimum)

44
CO[C@@H]1CC[C@H]2CCC[C@@]2(S(=O)(=O)c2cccc3ncsc23)C1
O 2.333 1.627 -1.259
H -1.250 -4.193 2.529
H 2.087 2.593 2.759
H -0.322 1.549 2.911
C -0.947 1.452 2.017
H 0.098 2.350 -2.305
C 2.032 0.756 1.596
S 1.668 0.378 -1.022
C -0.659 -1.009 2.066
H -0.725 1.737 -0.094
C 0.853 2.843 0.969
H 1.152 3.263 0.013
C -0.662 -3.199 -3.497
C -0.258 1.393 -2.660
O -1.377 -2.228 2.103
H -1.770 2.236 -3.929
C -0.070 1.635 0.773
H -2.545 0.029 -4.785
C -1.739 0.103 -4.069
H 0.156 -3.569 1.653
H -2.308 -0.001 1.175
C 0.225 -0.937 0.825
H -0.055 -3.189 3.377
H -0.727 -4.260 -3.683
C -1.109 -1.066 -3.634
S 0.545 -2.595 -2.405
H 0.345 3.623 1.536
C -0.579 -3.345 2.429
C -1.669 0.116 2.054
H 1.003 -1.698 0.849
O 2.416 -0.850 -1.089
H -2.306 0.039 2.935
H -1.660 2.277 2.051
H -0.045 -0.933 2.975
C -0.052 -1.002 -2.705
H -0.430 -1.167 -0.020
H 2.973 0.316 1.269
C -1.305 1.324 -3.587
H 1.790 0.300 2.556
C 2.090 2.293 1.712
H 3.002 2.678 1.264
C 0.882 0.431 0.618
C 0.358 0.239 -2.200
N -1.440 -2.338 -4.068

Frequencies (harmonic, cm-1): 23, 40, 54, 59, 89, 105, 109, 142, 151, 159, 204, 221, 236, 241, 260, 268, 278, 294, 305, 332, 335, 367, 395, 442, 458, 483, 499, 505, 513, 529, 560, 572, 602, 634, 670, 685, 704, 715, 738, 765, 777, 807, 814, 830, 857, 858, 860, 908, 924, 934, 942, 948, 962, 991, 997, 1023, 1040, 1062, 1066, 1076, 1104, 1113, 1129, 1136, 1150, 1155, 1164, 1178, 1184, 1196, 1219, 1238, 1243, 1247, 1254, 1255, 1267, 1296, 1306, 1320, 1328, 1331, 1341, 1343, 1348, 1351, 1357, 1374, 1389, 1399, 1419, 1421, 1480, 1486, 1490, 1490, 1493, 1502, 1504, 1508, 1510, 1519, 1519, 1593, 1633, 2966, 3000, 3018, 3035, 3041, 3059, 3061, 3063, 3063, 3075, 3083, 3096, 3103, 3107, 3121, 3136, 3140, 3195, 3205, 3216, 3216
Zero-point energy: 9.838 eV
Entropy at 298.15 K (vibrations below 60 cm^-1 counted as 60): 612.5 J/(mol K)
Rotational constants (GHz): 0.318, 0.211, 0.171